Geometry of C1CC[C@@H]2[C@@H](C1)CC[C@@H]1CCNCC[C@H]12, C14H25N (computed, isolated molecules, Å, at the energy minimum)

40
C1CC[C@@H]2[C@@H](C1)CC[C@@H]1CCNCC[C@H]12 C14H25N
H 3.5177 -1.7216 -0.0842
N 2.9661 -0.8566 1.7902
H -1.4348 -1.2781 -2.0758
C 0.6331 -1.5495 -0.2339
C -0.7479 -2.1989 -0.2558
H 3.5364 -2.7881 1.3079
C -1.8766 0.0159 -0.4229
H 0.2443 2.6286 0.3524
C 2.9500 0.4684 1.1830
H 1.8387 1.6221 -0.1987
C -1.7545 -1.3702 -1.0319
C 1.5755 -2.4649 0.5518
H 3.7503 -0.9240 2.4213
H -0.2215 0.9029 -1.4352
C -2.9155 0.8628 -1.1520
H -2.2069 -0.1050 0.6187
H 0.3904 -0.1211 1.3580
H 0.9867 -1.4996 -1.2730
H 1.1141 -2.6815 1.5192
C -1.7325 2.9529 -0.4313
C -0.5214 0.7297 -0.3900
H -3.4904 2.1283 0.4836
H -1.0988 -2.3164 0.7752
H -1.0316 1.9158 1.3186
C -3.0759 2.2405 -0.5227
H -2.7318 -1.8588 -1.0413
H -1.3708 3.1729 -1.4404
H 2.3927 0.1169 -0.8636
H 1.6436 -3.4141 0.0113
H -2.6033 0.9731 -2.1965
H -0.6656 -3.2046 -0.6748
H 3.9371 0.7663 0.8017
C -0.7016 2.0901 0.2884
C 2.9860 -1.9682 0.8450
C 1.9573 0.5638 0.0333
H -3.7876 2.8392 -1.0936
C 0.5913 -0.0978 0.2797
H 2.6739 1.1834 1.9612
H -3.8722 0.3353 -1.1635
H -1.8441 3.9102 0.0806

Rotational constants (GHz): 1.103, 0.406, 0.314